Calculated conformers (gas phase, atoms numbered as in the SMILES, hydrogens last, from a machine-learned potential, ±0.1 kcal/mol)

CCC(=O)c1cnnn1CNC(=O)[C@@]1(C#N)CCC[C@@H](NO)C1:

| conformer | shape | relative energy (kcal/mol) |
| --- | --- | --- |
| 1 | C1-C2-C3-O4 -2°; C2-C3-C5-C6 11°; N8-N9-C10-N11 -122°; N9-C10-N11-C12 79°; C10-N11-C12-O13 17°; C12 on C14 equatorial; C15 on C14 axial; N21 on C20 equatorial; hydrogen bond N11-H···O4 2.07 Å | 0.00 |
| 2 | C1-C2-C3-O4 97°; C2-C3-C5-C6 -8°; N8-N9-C10-N11 -111°; N9-C10-N11-C12 100°; C10-N11-C12-O13 4°; C12 on C14 equatorial; C15 on C14 axial; N21 on C20 equatorial; hydrogen bond N11-H···O4 2.20 Å | 0.41 |
| 3 | C1-C2-C3-O4 94°; C2-C3-C5-C6 3°; N8-N9-C10-N11 -119°; N9-C10-N11-C12 80°; C10-N11-C12-O13 18°; C12 on C14 equatorial; C15 on C14 axial; N21 on C20 equatorial; hydrogen bond N11-H···O4 2.07 Å | 1.17 |
| 4 | C1-C2-C3-O4 0°; C2-C3-C5-C6 -6°; N8-N9-C10-N11 11°; N9-C10-N11-C12 75°; C10-N11-C12-O13 13°; C12 on C14 equatorial; C15 on C14 axial; N21 on C20 equatorial | 1.91 |
| 5 | C1-C2-C3-O4 94°; C2-C3-C5-C6 -10°; N8-N9-C10-N11 9°; N9-C10-N11-C12 75°; C10-N11-C12-O13 13°; C12 on C14 equatorial; C15 on C14 axial; N21 on C20 equatorial | 2.79 |

CCC(=O)c1cnnn1CNC(=O)[C@@]1(C#N)CCC[C@H](NO)C1:

| conformer | shape | relative energy (kcal/mol) |
| --- | --- | --- |
| 1 | C1-C2-C3-O4 0°; C2-C3-C5-C6 10°; N8-N9-C10-N11 -122°; N9-C10-N11-C12 77°; C10-N11-C12-O13 19°; C12 on C14 equatorial; C15 on C14 axial; N21 on C20 axial; hydrogen bond N11-H···O4 2.06 Å | 0.00 |
| 2 | C1-C2-C3-O4 3°; C2-C3-C5-C6 -8°; N8-N9-C10-N11 122°; N9-C10-N11-C12 -73°; C10-N11-C12-O13 -19°; hydrogen bond N11-H···O4 2.05 Å | 3.60 |
| 3 | C1-C2-C3-O4 1°; C2-C3-C5-C6 -11°; N8-N9-C10-N11 123°; N9-C10-N11-C12 -78°; C10-N11-C12-O13 -19°; hydrogen bond N11-H···O4 2.05 Å | 4.34 |
| 4 | C1-C2-C3-O4 108°; C2-C3-C5-C6 -26°; N8-N9-C10-N11 62°; N9-C10-N11-C12 67°; C10-N11-C12-O13 15°; C12 on C14 equatorial; C15 on C14 axial; N21 on C20 axial | 5.40 |
| 5 | C1-C2-C3-O4 104°; C2-C3-C5-C6 4°; N8-N9-C10-N11 118°; N9-C10-N11-C12 -89°; C10-N11-C12-O13 0°; hydrogen bond N11-H···O4 2.18 Å | 6.66 |